Enthalpies of homolysis, calculated (isolated molecules, 298.15 K, some bonds left out, machine-learned potential, ±2 kJ/mol)

CS(=O)(=O)C(Br)COC(F)(F)F

bond	radicals formed	enthalpy of homolysis (kJ/mol)
C-F	CS(=O)(=O)C(Br)CO[C](F)F + [F] (fluorine atom)	535.9
C-H	[CH2]S(=O)(=O)C(Br)COC(F)(F)F + [H] (hydrogen atom)	437.9
C-O	CS(=O)(=O)C(Br)C[O] + F[C](F)F	432.6
C-H	CS(=O)(=O)[C](Br)COC(F)(F)F + [H] (hydrogen atom)	407.1
C-H	CS(=O)(=O)C(Br)[CH]OC(F)(F)F + [H] (hydrogen atom)	406.2
C-O	[CH2]C(Br)S(C)(=O)=O + [O]C(F)(F)F	395.5
C-C	CS(=O)(=O)[CH]Br + [CH2]OC(F)(F)F	366.9
C-S	[CH3] (methyl radical) + O=[S](=O)C(Br)COC(F)(F)F	310.5
C-Br	CS(=O)(=O)[CH]COC(F)(F)F + [Br] (bromine atom)	284.8
C-S	C[S](=O)=O + FC(F)(F)OC[CH]Br	276.5

O=c1cc(-c2ccc(F)cc2)[nH]c(=O)[nH]1

bond	radicals formed	enthalpy of homolysis (kJ/mol)
C-F	O=c1cc(-c2cc[c]cc2)[nH]c(=O)[nH]1 + [F] (fluorine atom)	529.1
N-H	O=C1C=C(c2ccc(F)cc2)NC(=O)[N]1 + [H] (hydrogen atom)	508.7
C-C	O=c1c[c][nH]c(=O)[nH]1 + Fc1cc[c]cc1	504.1
C-H	O=c1[c]c(-c2ccc(F)cc2)[nH]c(=O)[nH]1 + [H] (hydrogen atom)	498.8
C-H	O=c1cc(-c2c[c]c(F)cc2)[nH]c(=O)[nH]1 + [H] (hydrogen atom)	484.3
C-H	O=c1cc(-c2[c]cc(F)cc2)[nH]c(=O)[nH]1 + [H] (hydrogen atom)	470.7
N-H	O=C1C=C(c2ccc(F)cc2)[N]C(=O)N1 + [H] (hydrogen atom)	417.7

C=CCOCC=CC(=O)OC

bond	radicals formed	enthalpy of homolysis (kJ/mol)
C-H	C=CCOCC=[C]C(=O)OC + [H] (hydrogen atom)	475.8
C-H	C=CCOC[C]=CC(=O)OC + [H] (hydrogen atom)	466.3
C-H	[CH]=CCOCC=CC(=O)OC + [H] (hydrogen atom)	465.1
C-H	C=[C]COCC=CC(=O)OC + [H] (hydrogen atom)	457.5
C-C	[CH]=CCOCC=C + CO[C]=O	447.0
C-C	[CH2]OCC=C + [CH]=CC(=O)OC	417.6
C-O	C=CCOCC=C[C]=O + C[O] (methoxy radical)	417.3
C-C	[CH]=C (vinyl radical) + [CH2]OCC=CC(=O)OC	406.8
C-O	C=CCOCC=CC([O])=O + [CH3] (methyl radical)	365.6
C-H	C=C[CH]OCC=CC(=O)OC + [H] (hydrogen atom)	342.9
C-H	C=CCO[CH]C=CC(=O)OC + [H] (hydrogen atom)	324.1
C-O	[CH2]C=C (allyl radical) + COC(=O)C=CC[O]	297.4
C-O	C=CC[O] + [CH2]C=CC(=O)OC	289.8